# Conformers (computed, isolated molecules, atoms numbered as in the SMILES, hydrogens last, ±0.1 kcal/mol)

## CO[C@@]1([Si](C)(C)C)CCOC[C@@H]1Cn1cccc1OC(=O)O

conformer: shape | relative energy (kcal/mol)
- 1: C1-O2-C3-Si4 70°; O2-C3-Si4-C5 29°; C11-C12-C13-N14 62°; C12-C13-N14-C15 73°; C17-C18-O19-C20 -74°; O2 on C3 axial; Si4 on C3 equatorial; C13 on C12 axial | 0.00
- 2: C1-O2-C3-Si4 -88°; O2-C3-Si4-C5 46°; C11-C12-C13-N14 59°; C12-C13-N14-C15 73°; C17-C18-O19-C20 -72°; O2 on C3 axial; Si4 on C3 equatorial; C13 on C12 axial | 1.63
- 3: C1-O2-C3-Si4 -72°; O2-C3-Si4-C5 93°; C11-C12-C13-N14 56°; C12-C13-N14-C15 76°; C17-C18-O19-C20 -1°; O2 on C3 equatorial; Si4 on C3 axial; C13 on C12 equatorial | 2.27
- 4: C1-O2-C3-Si4 71°; O2-C3-Si4-C5 30°; C11-C12-C13-N14 146°; C12-C13-N14-C15 136°; C17-C18-O19-C20 109°; O2 on C3 axial; Si4 on C3 equatorial; C13 on C12 axial | 3.53
- 5: C1-O2-C3-Si4 71°; O2-C3-Si4-C5 147°; C11-C12-C13-N14 65°; C12-C13-N14-C15 57°; C17-C18-O19-C20 101°; O2 on C3 axial; Si4 on C3 equatorial; C13 on C12 axial | 4.61

## CO[C@@]1([Si](C)(C)C)CCOC[C@H]1Cn1cccc1OC(=O)O

- 1: C1-O2-C3-Si4 -67°; O2-C3-Si4-C5 -149°; C11-C12-C13-N14 -54°; C12-C13-N14-C15 -69°; C17-C18-O19-C20 -105°; O2 on C3 axial; Si4 on C3 equatorial; C13 on C12 equatorial | 0.00
- 2: C1-O2-C3-Si4 -66°; O2-C3-Si4-C5 -29°; C11-C12-C13-N14 -58°; C12-C13-N14-C15 -73°; C17-C18-O19-C20 7°; O2 on C3 axial; Si4 on C3 equatorial; C13 on C12 equatorial | 0.41
- 3: C1-O2-C3-Si4 65°; O2-C3-Si4-C5 -90°; C11-C12-C13-N14 -62°; C12-C13-N14-C15 -73°; C17-C18-O19-C20 73°; O2 on C3 equatorial; Si4 on C3 axial; C13 on C12 axial | 0.91
- 4: C1-O2-C3-Si4 65°; O2-C3-Si4-C5 -90°; C11-C12-C13-N14 -63°; C12-C13-N14-C15 99°; C17-C18-O19-C20 3°; O2 on C3 equatorial; Si4 on C3 axial; C13 on C12 axial | 0.97
- 5: C1-O2-C3-Si4 -62°; O2-C3-Si4-C5 87°; C11-C12-C13-N14 -54°; C12-C13-N14-C15 99°; C17-C18-O19-C20 78°; O2 on C3 axial; Si4 on C3 equatorial; C13 on C12 equatorial | 1.41

## CO[C@@]1([Si](C)(C)CC#C[C@@H]2CCCCS2)CS[C@@H](N)[C@@H](C)C1

- 1: C1-O2-C3-Si4 -90°; O2-C3-Si4-C5 -63°; C3-Si4-C7-C8 64°; S17-C18-N19-H46 63° | 0.00
- 2: C1-O2-C3-Si4 -82°; O2-C3-Si4-C5 -61°; C3-Si4-C7-C8 55°; S17-C18-N19-H46 -64°; hydrogen bond N19-H···O2 2.11 Å | 0.04
- 3: C1-O2-C3-Si4 64°; O2-C3-Si4-C5 -91°; C3-Si4-C7-C8 60°; S17-C18-N19-H46 -61° | 1.59
- 4: C1-O2-C3-Si4 -68°; O2-C3-Si4-C5 -160°; C3-Si4-C7-C8 85°; S17-C18-N19-H46 61° | 2.24
- 5: C1-O2-C3-Si4 55°; O2-C3-Si4-C5 45°; C3-Si4-C7-C8 70°; S17-C18-N19-H46 -53° | 2.85

## CO[C@@]1([Si](C)(C)CC#C[C@@H]2CCCCS2)CS[C@H](N)[C@@H](C)C1

- 1: C1-O2-C3-Si4 -89°; O2-C3-Si4-C5 48°; C3-Si4-C7-C8 54°; S17-C18-N19-H46 -69°; O2 on C3 axial; Si4 on C3 equatorial; N19 on C18 axial; C21 on C20 axial; C9 on C10 axial | 0.00
- 2: C1-O2-C3-Si4 -84°; O2-C3-Si4-C5 71°; C3-Si4-C7-C8 -71°; S17-C18-N19-H46 -65°; O2 on C3 axial; Si4 on C3 equatorial; N19 on C18 axial; C21 on C20 axial; C9 on C10 axial | 0.97
- 3: C1-O2-C3-Si4 -90°; O2-C3-Si4-C5 -63°; C3-Si4-C7-C8 177°; S17-C18-N19-H46 -67°; O2 on C3 axial; Si4 on C3 equatorial; N19 on C18 axial; C21 on C20 axial; C9 on C10 axial | 3.00
- 4: C1-O2-C3-Si4 61°; O2-C3-Si4-C5 158°; C3-Si4-C7-C8 -178°; S17-C18-N19-H46 55°; O2 on C3 axial; Si4 on C3 equatorial; N19 on C18 axial; C21 on C20 axial; C9 on C10 axial | 3.06
- 5: C1-O2-C3-Si4 -68°; O2-C3-Si4-C5 86°; C3-Si4-C7-C8 -63°; S17-C18-N19-H46 -54° | 4.34

## CO[C@@]12[C@@H](CCC[C@@H](N)C1(O)O)C[C@@H]2C(C)(C)C

- 1: C1-O2-C3-C4 -64°; C7-C8-N9-H30 -170°; C8-C10-O11-H32 -45°; C8-C10-O12-H33 -159°; C13-C14-C15-C16 -179°; hydrogen bond O11-H···N9 2.20 Å; hydrogen bond O12-H···O2 2.00 Å | 0.00
- 2: C1-O2-C3-C4 -31°; C7-C8-N9-H30 46°; C8-C10-O11-H32 31°; C8-C10-O12-H33 -164°; C13-C14-C15-C16 -175°; hydrogen bond O11-H···N9 1.92 Å | 0.58
- 3: C1-O2-C3-C4 -30°; C7-C8-N9-H30 174°; C8-C10-O11-H32 -161°; C8-C10-O12-H33 -161°; C13-C14-C15-C16 68°; hydrogen bond O11-H···O2 2.17 Å | 2.62
- 4: C1-O2-C3-C4 -44°; C7-C8-N9-H30 52°; C8-C10-O11-H32 -72°; C8-C10-O12-H33 -159°; C13-C14-C15-C16 -57°; hydrogen bond O12-H···O2 1.93 Å | 2.76
- 5: C1-O2-C3-C4 -23°; C7-C8-N9-H30 -165°; C8-C10-O11-H32 153°; C8-C10-O12-H33 109°; C13-C14-C15-C16 -180°; hydrogen bond O12-H···O2 1.81 Å | 4.13

## CO[C@@]12[C@@H](CCC[C@H](N)C1(O)O)C[C@@H]2C(C)(C)C

- 1: C1-O2-C3-C4 -22°; C7-C8-N9-H30 73°; C8-C10-O11-H32 -27°; C8-C10-O12-H33 146°; C13-C14-C15-C16 -175°; hydrogen bond O11-H···N9 1.94 Å | 0.00
- 2: C1-O2-C3-C4 -179°; C7-C8-N9-H30 72°; C8-C10-O11-H32 150°; C8-C10-O12-H33 -29°; C13-C14-C15-C16 67°; hydrogen bond O12-H···N9 1.92 Å | 0.25
- 3: C1-O2-C3-C4 -28°; C7-C8-N9-H30 -60°; C8-C10-O11-H32 88°; C8-C10-O12-H33 148°; C13-C14-C15-C16 -175°; hydrogen bond O11-H···O2 2.09 Å | 1.39
- 4: C1-O2-C3-C4 -60°; C7-C8-N9-H30 61°; C8-C10-O11-H32 -160°; C8-C10-O12-H33 -66°; C13-C14-C15-C16 -54°; hydrogen bond O11-H···O2 1.99 Å | 2.78